Conformers, computed (isolated molecules, atoms numbered as in the SMILES, hydrogens last, ±0.4 kJ/mol)

O=C(Nc1ncncn1)n1cnnc1

| conformer | shape | ΔE (kJ/mol) |
| --- | --- | --- |
| 1 | O1-C2-N3-C4 135°; C2-N3-C4-N5 9°; O1-C2-N10-C11 153° | 0.0 |
| 2 | O1-C2-N3-C4 1°; C2-N3-C4-N5 0°; O1-C2-N10-C11 -180° | 2.6 |

O=C(Nc1ncnnc1C(=O)O)Nc1c(/C=N/O)cnnc1O

| conformer | shape | ΔE (kJ/mol) |
| --- | --- | --- |
| 1 | O1-C2-N3-C4 -178°; C2-N3-C4-N5 1°; N8-C9-C10-O11 -180°; C9-C10-O12-H26 0°; O1-C2-N13-C14 -8°; hydrogen bond N3-H···O11 1.92 Å; hydrogen bond O12-H···N8 1.99 Å; hydrogen bond N13-H···N5 1.92 Å | 0.0 |
| 2 | O1-C2-N3-C4 178°; C2-N3-C4-N5 -4°; N8-C9-C10-O11 -177°; C9-C10-O12-H26 -180°; O1-C2-N13-C14 2°; hydrogen bond N3-H···O11 1.90 Å; hydrogen bond N13-H···N5 1.97 Å; hydrogen bond N13-H···N17 2.22 Å | 10.7 |
| 3 | O1-C2-N3-C4 138°; C2-N3-C4-N5 -5°; N8-C9-C10-O11 -175°; C9-C10-O12-H26 -2°; O1-C2-N13-C14 172°; hydrogen bond N3-H···O11 1.95 Å; hydrogen bond O12-H···N8 1.99 Å | 12.4 |
| 4 | O1-C2-N3-C4 6°; C2-N3-C4-N5 13°; N8-C9-C10-O11 178°; C9-C10-O12-H26 180°; O1-C2-N13-C14 21°; hydrogen bond N3-H···O11 1.83 Å; hydrogen bond N13-H···N17 1.84 Å; hydrogen bond O23-H···O1 1.68 Å | 24.6 |
| 5 | O1-C2-N3-C4 -12°; C2-N3-C4-N5 138°; N8-C9-C10-O11 165°; C9-C10-O12-H26 2°; O1-C2-N13-C14 8°; hydrogen bond O12-H···N8 2.00 Å | 29.4 |

O=C(Nc1ncnnc1C(=O)O)Nc1c(/C=N\O)cnnc1O

| conformer | shape | ΔE (kJ/mol) |
| --- | --- | --- |
| 1 | O1-C2-N3-C4 -175°; C2-N3-C4-N5 -3°; N8-C9-C10-O11 179°; C9-C10-O12-H26 0°; O1-C2-N13-C14 6°; hydrogen bond N3-H···O11 1.91 Å; hydrogen bond O12-H···N8 2.01 Å; hydrogen bond N13-H···N5 1.87 Å; hydrogen bond O23-H···O1 1.70 Å | 0.0 |
| 2 | O1-C2-N3-C4 175°; C2-N3-C4-N5 2°; N8-C9-C10-O11 -180°; C9-C10-O12-H26 180°; O1-C2-N13-C14 -6°; hydrogen bond N3-H···O11 1.88 Å; hydrogen bond N13-H···N5 1.86 Å; hydrogen bond O23-H···O1 1.70 Å | 13.0 |
| 3 | O1-C2-N3-C4 -10°; C2-N3-C4-N5 -10°; N8-C9-C10-O11 -179°; C9-C10-O12-H26 0°; O1-C2-N13-C14 4°; hydrogen bond N3-H···O11 1.86 Å; hydrogen bond O12-H···N8 1.98 Å | 15.1 |
| 4 | O1-C2-N3-C4 -16°; C2-N3-C4-N5 -21°; N8-C9-C10-O11 -178°; C9-C10-O12-H26 -180°; O1-C2-N13-C14 -7°; hydrogen bond N3-H···O11 1.87 Å | 28.3 |
| 5 | O1-C2-N3-C4 11°; C2-N3-C4-N5 18°; N8-C9-C10-O11 176°; C9-C10-O12-H26 180°; O1-C2-N13-C14 -3°; hydrogen bond N3-H···O11 1.85 Å | 32.7 |

O=C(Nc1ncno1)[C@]1(S(=O)(=O)c2cccnc2CCO)CO1

| conformer | shape | ΔE (kJ/mol) |
| --- | --- | --- |
| 1 | O1-C2-N3-C4 2°; C2-N3-C4-N5 2°; O1-C2-C9-S10 30°; C2-C9-S10-O11 163°; C9-S10-C13-C14 -108°; hydrogen bond N3-H···O23 2.12 Å; hydrogen bond O21-H···N17 2.03 Å | 0.0 |
| 2 | O1-C2-N3-C4 0°; C2-N3-C4-N5 -3°; O1-C2-C9-S10 63°; C2-C9-S10-O11 -168°; C9-S10-C13-C14 -95°; hydrogen bond O21-H···N17 2.03 Å | 7.8 |
| 3 | O1-C2-N3-C4 177°; C2-N3-C4-N5 19°; O1-C2-C9-S10 -97°; C2-C9-S10-O11 -31°; C9-S10-C13-C14 -95° | 9.0 |
| 4 | O1-C2-N3-C4 1°; C2-N3-C4-N5 -177°; O1-C2-C9-S10 44°; C2-C9-S10-O11 -83°; C9-S10-C13-C14 103°; hydrogen bond O21-H···N17 2.14 Å | 9.5 |
| 5 | O1-C2-N3-C4 0°; C2-N3-C4-N5 179°; O1-C2-C9-S10 53°; C2-C9-S10-O11 56°; C9-S10-C13-C14 -87° | 12.5 |

O=C(Nc1ncno1)Nc1ccccc1NCc1ccon1

| conformer | shape | ΔE (kJ/mol) |
| --- | --- | --- |
| 1 | O1-C2-N3-C4 167°; C2-N3-C4-N5 15°; O1-C2-N9-C10 -10°; C2-N9-C10-C11 22°; C14-C15-N16-C17 -75°; hydrogen bond N9-H···N5 1.98 Å | 0.0 |
| 2 | O1-C2-N3-C4 169°; C2-N3-C4-N5 5°; O1-C2-N9-C10 -3°; C2-N9-C10-C11 29°; C14-C15-N16-C17 -12°; hydrogen bond N9-H···N5 1.97 Å | 0.3 |
| 3 | O1-C2-N3-C4 177°; C2-N3-C4-N5 6°; O1-C2-N9-C10 0°; C2-N9-C10-C11 -5°; C14-C15-N16-C17 59°; hydrogen bond N9-H···N5 2.04 Å | 4.0 |
| 4 | O1-C2-N3-C4 -180°; C2-N3-C4-N5 178°; O1-C2-N9-C10 5°; C2-N9-C10-C11 18°; C14-C15-N16-C17 4° | 8.7 |
| 5 | O1-C2-N3-C4 -173°; C2-N3-C4-N5 178°; O1-C2-N9-C10 -3°; C2-N9-C10-C11 -16°; C14-C15-N16-C17 -1° | 11.5 |

O=C(Nc1ncno1)c1cccc2nsnc12

| conformer | shape | ΔE (kJ/mol) |
| --- | --- | --- |
| 1 | O1-C2-N3-C4 0°; C2-N3-C4-N5 -179°; O1-C2-C9-C10 0°; hydrogen bond N3-H···N16 1.94 Å | 0.0 |
| 2 | O1-C2-N3-C4 0°; C2-N3-C4-N5 2°; O1-C2-C9-C10 0°; hydrogen bond N3-H···N16 1.93 Å | 4.5 |